Enthalpies of isomers (computed, isolated molecules, 298.15 K)

C16H14N4O2S (±0.3 kcal/mol)

| isomer | ΔH relative to the lowest isomer listed (kcal/mol) |
| --- | --- |
| O=C(C/C=C/c1cccc(OCn2ccnc2)c1)c1nncs1 | 0.0 |
| O=C(C/C=C\c1cccc(OCn2ccnc2)c1)c1nncs1 | 0.5 |

C7H7Br (±0.18 kcal/mol)

| isomer | ΔH relative to the lowest isomer listed (kcal/mol) |
| --- | --- |
| CC#C/C=C/C=C/Br | 0.8 |
| CC#C/C=C\C=C\Br | 0.5 |
| CC#C/C=C\C=C/Br | 0.0 |
| CC#C/C=C/C=C\Br | 0.4 |

C8H9F (±0.4 kcal/mol)

| isomer | ΔH relative to the lowest isomer listed (kcal/mol) |
| --- | --- |
| Cc1ccc(F)cc1C | 0.0 |
| CCc1cccc(F)c1 | 2.6 |
| CCc1ccccc1F | 2.4 |

C6H11N3 (±0.4 kcal/mol)

| isomer | ΔH relative to the lowest isomer listed (kcal/mol) |
| --- | --- |
| CC(C)(C)c1c[nH]nn1 | 6.6 |
| C[C@@H]1NCNC[C@H]1C#N | 0.0 |
| NNC#C[C@@H]1CCCN1 | 65.9 |
| CN(C)c1[nH]ccc1N | 9.5 |

C11H18BrN3O4S (±0.3 kcal/mol)

| isomer | ΔH relative to the lowest isomer listed (kcal/mol) |
| --- | --- |
| CC(=O)NC[C@@H](C)[C@@H]1CS[C@H](Br)CN(C=O)[C@H]1[N+](=O)[O-] | 0.0 |
| CC(=O)NC[C@@H](C)[C@@H]1CS[C@@H](Br)CN(C=O)[C@@H]1[N+](=O)[O-] | 4.9 |
| CC(=O)NC[C@@H](C)[C@@H]1CS[C@@H](Br)CN(C=O)[C@H]1[N+](=O)[O-] | 2.2 |
| CC(=O)NC[C@@H](C)[C@@H]1CS[C@H](Br)CN(C=O)[C@@H]1[N+](=O)[O-] | 5.9 |

C8H10N2O4Si (±0.7 kcal/mol)

| isomer | ΔH relative to the lowest isomer listed (kcal/mol) |
| --- | --- |
| O=C(O)[C@@H](N[SiH3])c1ccc([N+](=O)[O-])cc1 | 0.0 |
| O=C(O)[C@@H]([SiH3])Nc1ccc([N+](=O)[O-])cc1 | 13.4 |

C13H19Cl2N5O (±0.3 kcal/mol)

| isomer | ΔH relative to the lowest isomer listed (kcal/mol) |
| --- | --- |
| C[C@H](Cc1cnncn1)[C@@H]1C[C@H](C(N)=O)N([C@@H](C)Cl)[C@@H]1Cl | 0.0 |
| C[C@@H](Cc1cnncn1)[C@H]1C[C@@H](C(N)=O)N([C@@H](C)Cl)[C@H]1Cl | 1.5 |
| C[C@@H](Cc1cnncn1)[C@@H]1C[C@H](C(N)=O)N([C@@H](C)Cl)[C@H]1Cl | 9.7 |
| C[C@H](Cc1cnncn1)[C@H]1C[C@@H](C(N)=O)N([C@@H](C)Cl)[C@@H]1Cl | 3.2 |

C10H7F6NO (±0.3 kcal/mol)

| isomer | ΔH relative to the lowest isomer listed (kcal/mol) |
| --- | --- |
| FC(F)(F)O/C=N\Cc1ccc(C(F)(F)F)cc1 | 0.0 |
| FC(F)(F)O/C=N/Cc1ccc(C(F)(F)F)cc1 | 0.3 |